**Bond dissociation enthalpies, computed (gas phase, 298.15 K, some bonds left out, machine-learned potential, ±2 kJ/mol)**

**CN(C)C(O)C(=O)OCC(=O)O**

| bond | radicals formed | bond dissociation enthalpy (kJ/mol) |
| --- | --- | --- |
| C-N | C[N]C + O=C(O)COC(=O)[CH]O | 286 |
| C-O | CN(C)[CH]C(=O)OCC(=O)O + [OH] | 338 |
| C-H | CN(C)[C](O)C(=O)OCC(=O)O + [H] | 339 |
| C-N | [CH3] + C[N]C(O)C(=O)OCC(=O)O | 342 |
| C-C | CN(C)[CH]O + O=[C]OCC(=O)O | 372 |
| C-C | [CH2]OC(=O)C(O)N(C)C + O=[C]O | 377 |
| C-H | CN(C)C(O)C(=O)O[CH]C(=O)O + [H] | 394 |
| C-H | [CH2]N(C)C(O)C(=O)OCC(=O)O + [H] | 396 |
| C-O | CN(C)C(O)[C]=O + [O]CC(=O)O | 426 |
| C-O | CN(C)C(O)C(=O)OC[C]=O + [OH] | 459 |
| O-H | CN(C)C([O])C(=O)OCC(=O)O + [H] | 466 |
| O-H | CN(C)C(O)C(=O)OCC([O])=O + [H] | 466 |

**CN(C)C(O)C(=O)OCC(C)(C)C**

| bond | radicals formed | bond dissociation enthalpy (kJ/mol) |
| --- | --- | --- |
| C-N | C[N]C + CC(C)(C)COC(=O)[CH]O | 288 |
| C-N | [CH3] + C[N]C(O)C(=O)OCC(C)(C)C | 339 |
| C-H | CN(C)[C](O)C(=O)OCC(C)(C)C + [H] | 342 |
| C-O | CN(C)[CH]C(=O)OCC(C)(C)C + [OH] | 343 |
| C-C | CN(C)[CH]O + CC(C)(C)CO[C]=O | 367 |
| C-C | C[C](C)COC(=O)C(O)N(C)C + [CH3] | 368 |
| C-C | [CH2]OC(=O)C(O)N(C)C + C[C](C)C | 371 |
| C-H | [CH2]N(C)C(O)C(=O)OCC(C)(C)C + [H] | 393 |
| C-H | CN(C)C(O)C(=O)O[CH]C(C)(C)C + [H] | 415 |
| C-O | CN(C)C(O)[C]=O + CC(C)(C)C[O] | 423 |
| C-H | [CH2]C(C)(C)COC(=O)C(O)N(C)C + [H] | 430 |
| O-H | CN(C)C([O])C(=O)OCC(C)(C)C + [H] | 463 |

**CN(C)C(O)C(=O)OCC1CC1**

| bond | radicals formed | bond dissociation enthalpy (kJ/mol) |
| --- | --- | --- |
| C-N | C[N]C + O=C([CH]O)OCC1CC1 | 287 |
| C-N | [CH3] + C[N]C(O)C(=O)OCC1CC1 | 341 |
| C-O | CN(C)[CH]C(=O)OCC1CC1 + [OH] | 344 |
| C-H | CN(C)[C](O)C(=O)OCC1CC1 + [H] | 345 |
| C-C | CN(C)[CH]O + O=[C]OCC1CC1 | 366 |
| C-H | [CH2]N(C)C(O)C(=O)OCC1CC1 + [H] | 394 |
| C-H | CN(C)C(O)C(=O)O[CH]C1CC1 + [H] | 404 |
| C-C | [CH2]OC(=O)C(O)N(C)C + [CH]1CC1 | 418 |
| C-O | CN(C)C(O)[C]=O + [O]CC1CC1 | 424 |
| C-H | CN(C)C(O)C(=O)OC[C]1CC1 + [H] | 450 |
| C-H | CN(C)C(O)C(=O)OCC1[CH]C1 + [H] | 456 |
| O-H | CN(C)C([O])C(=O)OCC1CC1 + [H] | 458 |

**CN(C)C(O)C(=O)OCC=O**

| bond | radicals formed | bond dissociation enthalpy (kJ/mol) |
| --- | --- | --- |
| C-N | C[N]C + O=CCOC(=O)[CH]O | 287 |
| C-O | CN(C)[CH]C(=O)OCC=O + [OH] | 336 |
| C-H | CN(C)[C](O)C(=O)OCC=O + [H] | 340 |
| C-N | [CH3] + C[N]C(O)C(=O)OCC=O | 340 |
| C-C | [CH2]OC(=O)C(O)N(C)C + [CH]=O | 341 |
| C-C | CN(C)[CH]O + O=[C]OCC=O | 373 |
| C-H | CN(C)C(O)C(=O)OC[C]=O + [H] | 377 |
| C-H | CN(C)C(O)C(=O)O[CH]C=O + [H] | 385 |
| C-H | [CH2]N(C)C(O)C(=O)OCC=O + [H] | 397 |
| C-O | CN(C)C(O)[C]=O + [O]CC=O | 422 |
| O-H | CN(C)C([O])C(=O)OCC=O + [H] | 459 |

**CN(C)C(O)C(=O)OCCl**

| bond | radicals formed | bond dissociation enthalpy (kJ/mol) |
| --- | --- | --- |
| C-N | C[N]C + O=C([CH]O)OCCl | 284 |
| C-O | CN(C)[CH]C(=O)OCCl + [OH] | 332 |
| C-N | [CH3] + C[N]C(O)C(=O)OCCl | 343 |
| C-H | CN(C)[C](O)C(=O)OCCl + [H] | 343 |
| C-Cl | [CH2]OC(=O)C(O)N(C)C + [Cl] | 345 |
| C-C | CN(C)[CH]O + O=[C]OCCl | 368 |
| C-H | [CH2]N(C)C(O)C(=O)OCCl + [H] | 393 |
| C-O | CN(C)C(O)[C]=O + [O]CCl | 406 |
| C-H | CN(C)C(O)C(=O)O[CH]Cl + [H] | 415 |
| O-H | CN(C)C([O])C(=O)OCCl + [H] | 461 |

**CN(C)C(O)C(=O)OCF**

| bond | radicals formed | bond dissociation enthalpy (kJ/mol) |
| --- | --- | --- |
| C-N | C[N]C + O=C([CH]O)OCF | 283 |
| C-O | CN(C)[CH]C(=O)OCF + [OH] | 332 |
| C-H | CN(C)[C](O)C(=O)OCF + [H] | 333 |
| C-N | [CH3] + C[N]C(O)C(=O)OCF | 342 |
| C-C | CN(C)[CH]O + O=[C]OCF | 364 |
| C-H | [CH2]N(C)C(O)C(=O)OCF + [H] | 394 |
| C-O | CN(C)C(O)[C]=O + [O]CF | 397 |
| C-H | CN(C)C(O)C(=O)O[CH]F + [H] | 427 |
| O-H | CN(C)C([O])C(=O)OCF + [H] | 461 |
| C-F | [CH2]OC(=O)C(O)N(C)C + [F] | 480 |